Conformers of C=C(C)[C@H](O)CC(=O)CC(F)F, calculated (isolated molecules, atoms numbered as in the SMILES, hydrogens last, machine-learned potential, ±0.1 kcal/mol):

conformer	shape	energy above the lowest (kcal/mol)
1	C1-C2-C4-O5 -117°; C2-C4-O5-H19 59°; C2-C4-C6-C7 -176°; C4-C6-C7-O8 71°; C6-C7-C9-C10 -175°	0.00
2	C1-C2-C4-O5 12°; C2-C4-O5-H19 -87°; C2-C4-C6-C7 61°; C4-C6-C7-O8 61°; C6-C7-C9-C10 -174°; hydrogen bond O5-H···O8 2.00 Å	0.13
3	C1-C2-C4-O5 9°; C2-C4-O5-H19 52°; C2-C4-C6-C7 49°; C4-C6-C7-O8 -104°; C6-C7-C9-C10 -164°	0.39
4	C1-C2-C4-O5 5°; C2-C4-O5-H19 171°; C2-C4-C6-C7 -179°; C4-C6-C7-O8 1°; C6-C7-C9-C10 -51°; hydrogen bond O5-H···O8 2.10 Å	0.54
5	C1-C2-C4-O5 11°; C2-C4-O5-H19 171°; C2-C4-C6-C7 -179°; C4-C6-C7-O8 3°; C6-C7-C9-C10 -47°; hydrogen bond O5-H···O8 2.12 Å	0.60